**Conformers (calculated, gas phase, atoms numbered as in the SMILES, hydrogens last, machine-learned potential, ±0.1 kcal/mol)**

**N#Cc1ccc(/C=C(\O)C2CC2)cc1**

| conformer | shape | relative energy (kcal/mol) |
| --- | --- | --- |
| 1 | C5-C6-C7-C8 3°; C7-C8-O9-H18 171°; C7-C8-C10-C11 -106° | 0.00 |
| 2 | C5-C6-C7-C8 39°; C7-C8-O9-H18 9°; C7-C8-C10-C11 91° | 0.77 |

**N/C(=C\C(=O)O)C1CC1**

| conformer | shape | relative energy (kcal/mol) |
| --- | --- | --- |
| 1 | H10-N1-C2-C3 -166°; C2-C3-C4-O5 -1°; C3-C4-O6-H13 -180°; N1-C2-C7-C8 -90°; hydrogen bond N1-H···O5 1.95 Å | 0.00 |
| 2 | H10-N1-C2-C3 161°; C2-C3-C4-O5 -180°; C3-C4-O6-H13 -180°; N1-C2-C7-C8 85° | 3.72 |
| 3 | H10-N1-C2-C3 6°; C2-C3-C4-O5 0°; C3-C4-O6-H13 0°; N1-C2-C7-C8 155°; hydrogen bond N1-H···O5 1.93 Å | 4.56 |

**N/C(=C/C1CCC1)C1CC1**

| conformer | shape | relative energy (kcal/mol) |
| --- | --- | --- |
| 1 | H11-N1-C2-C3 -143°; C2-C3-C4-C5 -120°; N1-C2-C8-C9 -139° | 0.00 |
| 2 | H11-N1-C2-C3 -6°; C2-C3-C4-C5 124°; N1-C2-C8-C9 -12° | 0.25 |
| 3 | H11-N1-C2-C3 142°; C2-C3-C4-C5 119°; N1-C2-C8-C9 139° | 1.51 |
| 4 | H11-N1-C2-C3 -5°; C2-C3-C4-C5 140°; N1-C2-C8-C9 -22° | 1.76 |
| 5 | H11-N1-C2-C3 -15°; C2-C3-C4-C5 -34°; N1-C2-C8-C9 95° | 4.17 |

**N/C(=C\C1CCC1)C1CC1**

| conformer | shape | relative energy (kcal/mol) |
| --- | --- | --- |
| 1 | H11-N1-C2-C3 -23°; C2-C3-C4-C5 -168°; N1-C2-C8-C9 -154° | 0.00 |
| 2 | H11-N1-C2-C3 -28°; C2-C3-C4-C5 167°; N1-C2-C8-C9 75° | 0.44 |
| 3 | H11-N1-C2-C3 -154°; C2-C3-C4-C5 -93°; N1-C2-C8-C9 76° | 0.45 |
| 4 | H11-N1-C2-C3 -147°; C2-C3-C4-C5 -76°; N1-C2-C8-C9 -84° | 0.55 |
| 5 | H11-N1-C2-C3 -150°; C2-C3-C4-C5 170°; N1-C2-C8-C9 -84° | 0.59 |

**N/C(=C/CF)C1CC1**

| conformer | shape | relative energy (kcal/mol) |
| --- | --- | --- |
| 1 | H9-N1-C2-C3 -14°; C2-C3-C4-F5 -101°; N1-C2-C6-C7 -71° | 0.00 |
| 2 | H9-N1-C2-C3 -9°; C2-C3-C4-F5 -94°; N1-C2-C6-C7 58° | 0.69 |
| 3 | H9-N1-C2-C3 14°; C2-C3-C4-F5 -107°; N1-C2-C6-C7 132° | 1.35 |

**N/C(=C\CF)C1CC1**

| conformer | shape | relative energy (kcal/mol) |
| --- | --- | --- |
| 1 | H9-N1-C2-C3 -34°; C2-C3-C4-F5 63°; N1-C2-C6-C7 150° | 0.00 |
| 2 | H9-N1-C2-C3 -162°; C2-C3-C4-F5 62°; N1-C2-C6-C7 -41° | 0.24 |
| 3 | H9-N1-C2-C3 2°; C2-C3-C4-F5 69°; N1-C2-C6-C7 -43° | 0.93 |